Computed conformers of CO[C@H]1C(=O)NC(=O)[C@H]1F (gas phase, atoms numbered as in the SMILES, hydrogens last, ±0.4 kJ/mol)

| conformer | shape | energy above the lowest (kJ/mol) |
| --- | --- | --- |
| 1 | C1-O2-C3-C4 77° | 0.0 |
| 2 | C1-O2-C3-C4 77° | 1.8 |
| 3 | C1-O2-C3-C4 -40° | 5.3 |